**Reaction enthalpies from bond strengths, calculated (isolated molecules, 298.15 K, bond dissociation enthalpies in kJ/mol, ±2 kJ/mol)**

COCCOCOCC(F)F + CCl → CCOCOCC(F)F + COCCl; broken C-C in COCCOCOCC(F)F 350.5, C-Cl in CCl 349.7; formed C-C in CCOCOCC(F)F 369.4, C-Cl in COCCl 349.0; ΔH 700.2 - 718.4 = -18.2 kJ/mol